Calculated positions (Å), relaxed molecules. Atoms in the order of the SMILES, hydrogens last

atom x y z
O1 0.876 3.123 2.135
C2 1.043 2.029 1.228
C3 0.813 0.723 1.920
C4 -0.043 -0.203 1.490
C5 -0.862 -0.058 0.237
C6 -0.547 -1.154 -0.731
C7 0.128 -1.199 -1.906
C8 0.107 -2.570 -2.329
C9 -0.577 -3.245 -1.377
O10 -0.988 -2.398 -0.392
C11 -0.689 1.282 -0.410
C12 0.167 2.206 0.026
H13 -0.031 3.092 2.451
H14 2.091 2.103 0.927
H15 1.380 0.562 2.827
H16 -0.165 -1.129 2.037
H17 -1.919 -0.177 0.505
H18 0.587 -0.364 -2.404
H19 0.540 -2.988 -3.220
H20 -0.853 -4.276 -1.255
H21 -1.301 1.480 -1.282
H22 0.243 3.162 -0.477

Bonds of each atom but hydrogen, with their lengths:
O1: C2 1.431, H13 0.961
C2: O1 1.431, C3 1.496, C12 1.498, H14 1.093
C3: C2 1.496, C4 1.332, H15 1.082
C4: C3 1.332, C5 1.504, H16 1.082
C5: C4 1.504, C6 1.496, C11 1.498, H17 1.097
C6: C5 1.496, C7 1.356, O10 1.363
C7: C6 1.356, C8 1.435, H18 1.075
C8: C7 1.435, C9 1.353, H19 1.075
C9: C8 1.353, O10 1.363, H20 1.074
O10: C6 1.363, C9 1.363
C11: C5 1.498, C12 1.333, H21 1.084
C12: C2 1.498, C11 1.333, H22 1.083

Double bonds: C3=C4, C11=C12
Aromatic bonds: C6:C7, C6:O10, C7:C8, C8:C9, C9:O10

SMILES: O[C@H]1C=C[C@H](c2ccco2)C=C1

---

atom x y z
C1 0.142 4.698 0.590
C2 0.759 3.393 0.193
O3 1.897 3.216 -0.140
O4 -0.164 2.389 0.253
C5 0.318 1.137 -0.130
O6 0.145 0.805 -1.478
C7 -0.672 0.133 -0.490
C8 -0.433 -1.317 -0.299
C9 -1.420 -2.108 0.284
C10 -1.208 -3.464 0.501
C11 0.003 -4.008 0.117
F12 0.217 -5.318 0.318
C13 1.000 -3.254 -0.476
C14 0.774 -1.899 -0.683
H15 0.915 5.454 0.658
H16 -0.592 4.986 -0.161
H17 -0.377 4.592 1.539
H18 1.275 0.881 0.305
H19 -1.707 0.456 -0.490
H20 -2.364 -1.663 0.572
H21 -1.960 -4.094 0.953
H22 1.926 -3.726 -0.770
H23 1.526 -1.290 -1.164

Bonds of each atom but hydrogen, with their lengths:
C1: C2 1.497, H15 1.083, H16 1.089, H17 1.087
C2: C1 1.497, O3 1.199, O4 1.365
O3: C2 1.199
O4: C2 1.365, C5 1.395
C5: O4 1.395, O6 1.399, C7 1.455, H18 1.082
O6: C5 1.399, C7 1.447
C7: C5 1.455, O6 1.447, C8 1.482, H19 1.084
C8: C7 1.482, C9 1.393, C14 1.394
C9: C8 1.393, C10 1.390, H20 1.083
C10: C9 1.390, C11 1.382, H21 1.080
C11: C10 1.382, F12 1.342, C13 1.384
F12: C11 1.342
C13: C11 1.384, C14 1.389, H22 1.080
C14: C8 1.394, C13 1.389, H23 1.081

Double bond: C2=O3
Aromatic bonds: C8:C9, C8:C14, C9:C10, C10:C11, C11:C13, C13:C14

SMILES: CC(=O)O[C@@H]1O[C@H]1c1ccc(F)cc1